# Vibrations, calculated (gas phase, harmonic)

## C/C=C\c1nccc(Cl)c1[N+](=O)[O-], C8H7ClN2O2

Harmonic vibrations (cm^-1): 26, 34, 73, 83, 146, 162, 170, 192, 252, 333, 360, 394, 449, 464, 500, 578, 618, 711, 719, 735, 778, 819, 841, 864, 887, 960, 988, 997, 1065, 1073, 1115, 1151, 1213, 1257, 1278, 1328, 1381, 1410, 1423, 1468, 1485, 1494, 1497, 1590, 1599, 1620, 1698, 3041, 3101, 3148, 3168, 3180, 3183, 3227
Zero-point energy: 372.8 kJ/mol
Entropy at 298.15 K (vibrations below 60 cm^-1 counted as 60): 463.3 J/(mol K)
Rotational constants (GHz): 1.151, 0.548, 0.399

## C/C=C/c1nsc(/C(=N/O)[C@H](O)[C@@H]2CCC[C@H]3CCCC[C@@H]32)n1, C17H25N3O2S

Harmonic vibrations (cm^-1): 7, 21, 40, 53, 73, 84, 111, 121, 140, 148, 173, 180, 200, 202, 207, 229, 262, 297, 309, 315, 321, 331, 344, 363, 398, 404, 410, 431, 458, 464, 472, 506, 527, 548, 574, 589, 642, 678, 714, 745, 762, 780, 792, 794, 829, 837, 841, 857, 875, 883, 908, 926, 939, 960, 974, 996, 997, 1004, 1037, 1046, 1055, 1063, 1070, 1073, 1087, 1102, 1114, 1128, 1130, 1155, 1170, 1176, 1185, 1216, 1251, 1272, 1278, 1287, 1288, 1304, 1310, 1317, 1324, 1324, 1338, 1344, 1349, 1361, 1365, 1367, 1378, 1384, 1385, 1392, 1396, 1403, 1405, 1416, 1418, 1474, 1485, 1488, 1488, 1490, 1492, 1494, 1503, 1505, 1506, 1514, 1543, 1655, 1713, 2966, 2980, 3008, 3010, 3012, 3019, 3020, 3035, 3036, 3036, 3046, 3051, 3059, 3064, 3068, 3074, 3078, 3096, 3098, 3127, 3135, 3167, 3189, 3649, 3825
Zero-point energy: 1074.9 kJ/mol
Entropy at 298.15 K (vibrations below 60 cm^-1 counted as 60): 644.1 J/(mol K)
Rotational constants (GHz): 0.326, 0.162, 0.139

## C/C=C/c1nsc(/C(=N/O)[C@H](O)[C@@H]2CCC[C@@H]3CCCC[C@H]32)n1, C17H25N3O2S

Harmonic vibrations (cm^-1): 19, 24, 29, 52, 68, 88, 91, 132, 135, 138, 161, 173, 194, 201, 205, 262, 278, 301, 303, 318, 327, 334, 353, 360, 372, 396, 423, 439, 446, 480, 485, 507, 529, 542, 558, 589, 611, 668, 707, 720, 733, 757, 790, 835, 839, 848, 861, 872, 874, 894, 929, 936, 940, 968, 983, 996, 1011, 1020, 1038, 1051, 1054, 1071, 1074, 1079, 1089, 1102, 1110, 1121, 1130, 1144, 1158, 1162, 1180, 1223, 1225, 1247, 1262, 1268, 1290, 1304, 1307, 1316, 1320, 1328, 1333, 1342, 1353, 1369, 1371, 1374, 1381, 1382, 1386, 1392, 1396, 1399, 1402, 1405, 1419, 1463, 1480, 1483, 1487, 1488, 1488, 1492, 1494, 1500, 1502, 1506, 1533, 1676, 1714, 2955, 2972, 3003, 3004, 3009, 3011, 3015, 3017, 3020, 3021, 3035, 3056, 3063, 3070, 3071, 3075, 3076, 3097, 3098, 3106, 3125, 3165, 3183, 3728, 3833
Zero-point energy: 1074.1 kJ/mol
Entropy at 298.15 K (vibrations below 60 cm^-1 counted as 60): 647.3 J/(mol K)
Rotational constants (GHz): 0.348, 0.133, 0.115

## C/C=C/c1nsc(/C(=N\O)[C@H](O)[C@H]2CCC[C@@H]3CCCC[C@@H]32)n1, C17H25N3O2S

Harmonic vibrations (cm^-1): 14, 31, 39, 56, 74, 84, 108, 127, 142, 166, 175, 192, 202, 209, 221, 240, 261, 288, 314, 319, 336, 347, 354, 364, 376, 410, 430, 446, 456, 476, 500, 531, 539, 556, 587, 604, 657, 692, 706, 721, 733, 766, 784, 812, 837, 850, 856, 872, 887, 887, 905, 924, 941, 970, 981, 996, 999, 1006, 1008, 1034, 1051, 1063, 1072, 1074, 1082, 1095, 1102, 1113, 1129, 1130, 1155, 1172, 1178, 1210, 1223, 1253, 1268, 1278, 1288, 1296, 1303, 1314, 1323, 1328, 1340, 1344, 1357, 1364, 1369, 1375, 1382, 1385, 1388, 1393, 1395, 1400, 1413, 1418, 1419, 1440, 1462, 1485, 1488, 1488, 1495, 1496, 1499, 1501, 1506, 1508, 1513, 1668, 1716, 2995, 3005, 3014, 3018, 3023, 3026, 3028, 3029, 3032, 3035, 3042, 3060, 3065, 3068, 3073, 3076, 3083, 3096, 3097, 3104, 3126, 3165, 3182, 3730, 3838
Zero-point energy: 1076.2 kJ/mol
Entropy at 298.15 K (vibrations below 60 cm^-1 counted as 60): 639.4 J/(mol K)
Rotational constants (GHz): 0.365, 0.140, 0.133

## C/C=C/c1nsc(/C(=N\O)[C@H](O)[C@@H]2CCC[C@H]3CCCC[C@H]32)n1, C17H25N3O2S

Harmonic vibrations (cm^-1): 23, 29, 41, 62, 86, 89, 102, 129, 149, 167, 187, 202, 203, 210, 232, 261, 272, 276, 302, 337, 344, 355, 370, 379, 389, 412, 421, 427, 465, 477, 503, 514, 543, 577, 590, 612, 644, 666, 712, 716, 756, 781, 798, 812, 838, 843, 858, 861, 871, 882, 897, 930, 941, 957, 981, 989, 997, 1000, 1025, 1040, 1046, 1058, 1070, 1072, 1086, 1106, 1108, 1116, 1129, 1130, 1141, 1162, 1190, 1220, 1242, 1262, 1280, 1282, 1289, 1298, 1314, 1318, 1322, 1324, 1329, 1341, 1352, 1360, 1362, 1374, 1378, 1384, 1387, 1389, 1393, 1407, 1408, 1415, 1418, 1451, 1479, 1482, 1488, 1492, 1493, 1494, 1495, 1505, 1506, 1512, 1519, 1656, 1715, 2991, 2998, 3008, 3015, 3016, 3019, 3024, 3027, 3032, 3035, 3039, 3061, 3067, 3072, 3076, 3080, 3088, 3092, 3097, 3107, 3126, 3163, 3188, 3684, 3835
Zero-point energy: 1076.8 kJ/mol
Entropy at 298.15 K (vibrations below 60 cm^-1 counted as 60): 634.2 J/(mol K)
Rotational constants (GHz): 0.371, 0.156, 0.128

## C/C=C\n1nc(OCC)c2c(C)cnc(OCCl)c21, C13H16ClN3O2

Harmonic vibrations (cm^-1): 15, 28, 44, 58, 62, 80, 88, 99, 121, 136, 148, 155, 210, 224, 243, 254, 270, 295, 340, 365, 369, 405, 454, 471, 478, 502, 588, 603, 638, 675, 697, 702, 725, 739, 754, 786, 789, 820, 884, 900, 934, 960, 966, 1008, 1016, 1044, 1053, 1066, 1073, 1094, 1114, 1145, 1155, 1188, 1230, 1245, 1283, 1304, 1304, 1328, 1358, 1379, 1394, 1410, 1410, 1418, 1427, 1430, 1447, 1476, 1480, 1488, 1490, 1494, 1497, 1503, 1508, 1526, 1540, 1575, 1639, 1654, 1724, 3044, 3044, 3048, 3053, 3092, 3109, 3111, 3125, 3131, 3134, 3139, 3142, 3177, 3186, 3207, 3249
Zero-point energy: 735.6 kJ/mol
Entropy at 298.15 K (vibrations below 60 cm^-1 counted as 60): 605.8 J/(mol K)
Rotational constants (GHz): 0.485, 0.225, 0.161